**Calculated heats of reaction (gas phase, 298.15 K, machine-learned potential, ±3 kJ/mol)**

| reaction | type | reaction enthalpy (kJ/mol) |
| --- | --- | --- |
| CC(C)(C)c1cnccc1Cc1ccccc1 + C ⇌ CC + CC(C)c1cnccc1Cc1ccccc1 | exchange of groups with methane | -5 |
| CC(C)(C)c1cnccc1O + ClCl ⇌ CC(C)(C)c1cncc(Cl)c1O + Cl | chlorination of the aromatic ring | -127 |